Enthalpies of homolysis (computed, gas phase, 298.15 K, some bonds left out, ±0.02 eV):

**COC(=O)CC(C)(OC)OC**

| bond | radicals formed | enthalpy of homolysis (eV) |
| --- | --- | --- |
| C-O | methyl radical, [CH3] + COC(C)(CC([O])=O)OC | 3.793 |
| C-O | methoxy radical, C[O] + COC(C)(C[C]=O)OC | 4.357 |
| C-C | CO[C]=O + [CH2]C(C)(OC)OC | 4.089 |
| C-C | [CH2]C(=O)OC + CO[C](C)OC | 3.612 |
| C-C | CO[C](CC(=O)OC)OC + methyl radical, [CH3] | 3.833 |
| C-O | CO[C](C)CC(=O)OC + methoxy radical, C[O] | 3.855 |
| C-O | COC(=O)CC(C)([O])OC + methyl radical, [CH3] | 3.633 |
| C-H | [CH2]OC(=O)CC(C)(OC)OC + hydrogen atom, [H] | 4.315 |
| C-H | COC(=O)[CH]C(C)(OC)OC + hydrogen atom, [H] | 4.230 |
| C-H | [CH2]C(CC(=O)OC)(OC)OC + hydrogen atom, [H] | 4.485 |
| C-H | [CH2]OC(C)(CC(=O)OC)OC + hydrogen atom, [H] | 4.212 |

**C[Si](C)(C)Cc1cccc(C2CO2)c1**

| bond | radicals formed | enthalpy of homolysis (eV) |
| --- | --- | --- |
| C-Si | methyl radical, [CH3] + C[Si](C)Cc1cccc(C2CO2)c1 | 4.014 |
| C-Si | C[Si](C)C + [CH2]c1cccc(C2CO2)c1 | 3.509 |
| C-C | [CH2][Si](C)(C)C + [c]1cccc(C2CO2)c1 | 4.462 |
| C-C | C[Si](C)(C)Cc1c[c]ccc1 + [CH]1CO1 | 4.764 |
| C-H | [CH2][Si](C)(C)Cc1cccc(C2CO2)c1 + hydrogen atom, [H] | 4.396 |
| C-H | C[Si](C)(C)[CH]c1cccc(C2CO2)c1 + hydrogen atom, [H] | 3.894 |
| C-H | C[Si](C)(C)Cc1[c]ccc(C2CO2)c1 + hydrogen atom, [H] | 4.893 |
| C-H | C[Si](C)(C)Cc1c[c]cc(C2CO2)c1 + hydrogen atom, [H] | 4.880 |
| C-H | C[Si](C)(C)Cc1cc[c]c(C2CO2)c1 + hydrogen atom, [H] | 4.913 |
| C-H | C[Si](C)(C)Cc1cccc([C]2CO2)c1 + hydrogen atom, [H] | 4.224 |
| C-H | C[Si](C)(C)Cc1cccc(C2[CH]O2)c1 + hydrogen atom, [H] | 4.507 |
| C-H | C[Si](C)(C)Cc1[c]c(C2CO2)ccc1 + hydrogen atom, [H] | 4.920 |

**NC1CCCC(Cl)N1**

| bond | radicals formed | enthalpy of homolysis (eV) |
| --- | --- | --- |
| C-N | amino radical, [NH2] + ClC1CCC[CH]N1 | 3.669 |
| C-Cl | NC1CCC[CH]N1 + chlorine atom, [Cl] | 3.616 |
| N-H | [NH]C1CCCC(Cl)N1 + hydrogen atom, [H] | 4.402 |
| C-H | N[C]1CCCC(Cl)N1 + hydrogen atom, [H] | 4.014 |
| C-H | NC1[CH]CCC(Cl)N1 + hydrogen atom, [H] | 4.372 |
| C-H | NC1C[CH]CC(Cl)N1 + hydrogen atom, [H] | 4.320 |
| C-H | NC1CCC[C](Cl)N1 + hydrogen atom, [H] | 4.123 |
| N-H | NC1CCCC(Cl)[N]1 + hydrogen atom, [H] | 4.332 |

**CC(CN)Cc1ccccc1**

| bond | radicals formed | enthalpy of homolysis (eV) |
| --- | --- | --- |
| C-C | methyl radical, [CH3] + NC[CH]Cc1ccccc1 | 3.896 |
| C-C | C[CH]Cc1ccccc1 + [CH2]N | 3.541 |
| C-N | [CH2]C(C)Cc1ccccc1 + amino radical, [NH2] | 3.727 |
| C-C | C[CH]CN + benzyl radical, [CH2]c1ccccc1 | 3.340 |
| C-C | [CH2]C(C)CN + phenyl radical, [c]1ccccc1 | 4.480 |
| C-H | [CH2]C(CN)Cc1ccccc1 + hydrogen atom, [H] | 4.388 |
| C-H | C[C](CN)Cc1ccccc1 + hydrogen atom, [H] | 4.195 |
| C-H | CC([CH]N)Cc1ccccc1 + hydrogen atom, [H] | 3.986 |
| N-H | CC(C[NH])Cc1ccccc1 + hydrogen atom, [H] | 4.292 |
| C-H | CC([CH]c1ccccc1)CN + hydrogen atom, [H] | 3.818 |
| C-H | CC(CN)Cc1[c]cccc1 + hydrogen atom, [H] | 4.868 |
| C-H | CC(CN)Cc1c[c]ccc1 + hydrogen atom, [H] | 4.868 |
| C-H | CC(CN)Cc1cc[c]cc1 + hydrogen atom, [H] | 4.890 |

**N#CC(O)(Cc1ccco1)C(=O)O**

| bond | radicals formed | enthalpy of homolysis (eV) |
| --- | --- | --- |
| C-C | [C]#N + O=C(O)[C](O)Cc1ccco1 | 4.240 |
| C-O | N#C[C](Cc1ccco1)C(=O)O + hydroxyl radical, [OH] | 3.580 |
| C-C | N#C[C](O)C(=O)O + [CH2]c1ccco1 | 2.528 |
| C-C | [CH2]C(O)(C#N)C(=O)O + [c]1ccco1 | 4.969 |
| C-C | N#C[C](O)Cc1ccco1 + O=[C]O | 3.307 |
| C-O | N#CC(O)([C]=O)Cc1ccco1 + hydroxyl radical, [OH] | 4.813 |
| O-H | N#CC([O])(Cc1ccco1)C(=O)O + hydrogen atom, [H] | 4.772 |
| C-H | N#CC(O)([CH]c1ccco1)C(=O)O + hydrogen atom, [H] | 3.844 |
| C-H | N#CC(O)(Cc1[c]cco1)C(=O)O + hydrogen atom, [H] | 5.224 |
| C-H | N#CC(O)(Cc1c[c]co1)C(=O)O + hydrogen atom, [H] | 5.212 |
| C-H | N#CC(O)(Cc1cc[c]o1)C(=O)O + hydrogen atom, [H] | 5.207 |
| O-H | N#CC(O)(Cc1ccco1)C([O])=O + hydrogen atom, [H] | 4.903 |

**C=C(c1c(CC)c(Br)c2nnc(C=NO)nc2c1F)C(F)(F)F**

| bond | radicals formed | enthalpy of homolysis (eV) |
| --- | --- | --- |
| C-C | C=[C]C(F)(F)F + CCc1[c]c(F)c2nc(C=NO)nnc2c1Br | 5.013 |
| C-C | C=C(c1[c]c(Br)c2nnc(C=NO)nc2c1F)C(F)(F)F + ethyl radical, [CH2]C | 4.510 |
| C-C | [CH2]c1c(C(=C)C(F)(F)F)c(F)c2nc(C=NO)nnc2c1Br + methyl radical, [CH3] | 3.311 |
| C-Br | C=C(c1c(CC)[c]c2nnc(C=NO)nc2c1F)C(F)(F)F + bromine atom, [Br] | 3.545 |
| C-C | C=C(c1c(CC)c(Br)c2nn[c]nc2c1F)C(F)(F)F + [CH]=NO | 4.728 |
| N-O | C=C(c1c(CC)c(Br)c2nnc(C=[N])nc2c1F)C(F)(F)F + hydroxyl radical, [OH] | 2.761 |
| C-F | C=C(c1[c]c2nc(C=NO)nnc2c(Br)c1CC)C(F)(F)F + fluorine atom, [F] | 5.402 |
| C-C | C=[C]c1c(CC)c(Br)c2nnc(C=NO)nc2c1F + F[C](F)F | 4.071 |
| C-F | C=C([C](F)F)c1c(CC)c(Br)c2nnc(C=NO)nc2c1F + fluorine atom, [F] | 5.007 |
| C-H | [CH]=C(c1c(CC)c(Br)c2nnc(C=NO)nc2c1F)C(F)(F)F + hydrogen atom, [H] | 4.918 |
| C-H | C=C(c1c([CH]C)c(Br)c2nnc(C=NO)nc2c1F)C(F)(F)F + hydrogen atom, [H] | 3.928 |
| C-H | [CH2]Cc1c(C(=C)C(F)(F)F)c(F)c2nc(C=NO)nnc2c1Br + hydrogen atom, [H] | 4.419 |
| C-H | C=C(c1c(CC)c(Br)c2nnc([C]=NO)nc2c1F)C(F)(F)F + hydrogen atom, [H] | 4.563 |
| O-H | C=C(c1c(CC)c(Br)c2nnc(C=N[O])nc2c1F)C(F)(F)F + hydrogen atom, [H] | 3.532 |

**CN(CC1CC1)C(=O)CC(F)(F)F**

| bond | radicals formed | enthalpy of homolysis (eV) |
| --- | --- | --- |
| C-N | methyl radical, [CH3] + O=C(CC(F)(F)F)[N]CC1CC1 | 3.842 |
| C-N | C[N]C(=O)CC(F)(F)F + [CH2]C1CC1 | 3.779 |
| C-C | [CH2]N(C)C(=O)CC(F)(F)F + [CH]1CC1 | 3.976 |
| C-N | C[N]CC1CC1 + O=[C]CC(F)(F)F | 3.961 |
| C-C | CN([C]=O)CC1CC1 + [CH2]C(F)(F)F | 3.676 |
| C-C | [CH2]C(=O)N(C)CC1CC1 + F[C](F)F | 4.097 |
| C-F | CN(CC1CC1)C(=O)C[C](F)F + fluorine atom, [F] | 5.487 |
| C-H | [CH2]N(CC1CC1)C(=O)CC(F)(F)F + hydrogen atom, [H] | 3.997 |
| C-H | CN([CH]C1CC1)C(=O)CC(F)(F)F + hydrogen atom, [H] | 4.018 |
| C-H | CN(C[C]1CC1)C(=O)CC(F)(F)F + hydrogen atom, [H] | 4.599 |
| C-H | CN(CC1[CH]C1)C(=O)CC(F)(F)F + hydrogen atom, [H] | 4.701 |
| C-H | CN(CC1CC1)C(=O)[CH]C(F)(F)F + hydrogen atom, [H] | 4.342 |